**Vibrations, calculated (gas phase, harmonic)**

**O=[N+]([O-])c1ncccc1B(O)O, C5H5BN2O4**

Vibrational wavenumbers, cm⁻¹: 54, 64, 102, 170, 225, 243, 313, 370, 390, 412, 464, 545, 577, 591, 658, 680, 725, 738, 773, 811, 831, 876, 987, 1018, 1028, 1066, 1084, 1107, 1159, 1182, 1246, 1314, 1372, 1401, 1429, 1461, 1496, 1598, 1606, 1645, 3192, 3207, 3220, 3743, 3856
Zero-point energy: 3.163 eV
Entropy at 298.15 K (vibrations below 60 cm^-1 counted as 60): 416.4 J/(mol K)
Rotational constants (GHz): 1.140, 1.025, 0.576

**O=[N+]([O-])c1ncn[nH]1, C2H2N4O2**

Vibrational wavenumbers, cm⁻¹: 80, 215, 234, 444, 540, 608, 658, 702, 778, 839, 911, 970, 1044, 1122, 1206, 1268, 1309, 1373, 1423, 1516, 1573, 1620, 3286, 3661
Zero-point energy: 1.697 eV
Entropy at 298.15 K (vibrations below 60 cm^-1 counted as 60): 329.9 J/(mol K)
Rotational constants (GHz): 5.690, 1.776, 1.353

**O=[N+]([O-])c1ncnc(CO)c1Cl, C5H4ClN3O3**

Vibrational wavenumbers, cm⁻¹: 7, 51, 97, 148, 174, 180, 231, 306, 342, 347, 413, 453, 492, 516, 642, 670, 752, 777, 797, 855, 930, 979, 1031, 1091, 1136, 1211, 1253, 1270, 1301, 1327, 1381, 1423, 1462, 1479, 1504, 1589, 1619, 1620, 3016, 3044, 3216, 3730
Zero-point energy: 2.781 eV
Entropy at 298.15 K (vibrations below 60 cm^-1 counted as 60): 432.6 J/(mol K)
Rotational constants (GHz): 1.424, 0.637, 0.473

**O=[N+]([O-])c1nn[nH]c1C[C@@H]1CCCCc2ccccc2C1, C15H18N4O2**

Vibrational wavenumbers, cm⁻¹: 19, 25, 47, 61, 89, 108, 118, 178, 192, 209, 232, 252, 275, 282, 322, 340, 386, 410, 429, 443, 461, 502, 506, 530, 559, 583, 611, 623, 678, 718, 727, 755, 763, 769, 775, 791, 827, 845, 858, 863, 886, 894, 907, 940, 966, 995, 1000, 1009, 1024, 1043, 1055, 1065, 1092, 1099, 1127, 1153, 1162, 1166, 1177, 1198, 1207, 1222, 1246, 1247, 1270, 1283, 1291, 1301, 1315, 1329, 1339, 1348, 1369, 1374, 1381, 1385, 1394, 1397, 1405, 1412, 1480, 1485, 1488, 1492, 1492, 1496, 1504, 1514, 1532, 1588, 1628, 1642, 1653, 3013, 3022, 3033, 3035, 3041, 3043, 3052, 3060, 3070, 3079, 3079, 3088, 3113, 3164, 3167, 3190, 3206, 3646
Zero-point energy: 8.786 eV
Entropy at 298.15 K (vibrations below 60 cm^-1 counted as 60): 560.8 J/(mol K)
Rotational constants (GHz): 0.582, 0.181, 0.149